Conformers (calculated, gas phase, atoms numbered as in the SMILES, hydrogens last, from a machine-learned potential, ±0.1 kcal/mol)

O[C@@H](c1ncnc2nnccc12)[C@@H]1C[C@H]2[C@H]3C[C@H]3CCN[C@@H]12:

conformer,shape,ΔE (kcal/mol)
1,H23-O1-C2-C3 -17°; O1-C2-C3-N4 19°; O1-C2-C13-C14 49°; hydrogen bond O1-H···N4 2.01 Å,0.00
2,H23-O1-C2-C3 -13°; O1-C2-C3-N4 16°; O1-C2-C13-C14 42°; hydrogen bond O1-H···N4 1.98 Å,0.23
3,H23-O1-C2-C3 -26°; O1-C2-C3-N4 25°; O1-C2-C13-C14 -64°; hydrogen bond O1-H···N4 2.06 Å,0.84
4,H23-O1-C2-C3 -33°; O1-C2-C3-N4 33°; O1-C2-C13-C14 -71°; hydrogen bond O1-H···N4 2.11 Å,1.76
5,H23-O1-C2-C3 -37°; O1-C2-C3-N4 39°; O1-C2-C13-C14 166°; hydrogen bond O1-H···N4 2.16 Å,1.97

O[C@@H](c1ncnc2nnccc12)[C@@H]1C[C@H]2[C@H]3C[C@H]3CCN[C@H]12:

conformer,shape,ΔE (kcal/mol)
1,H23-O1-C2-C3 -73°; O1-C2-C3-N4 115°; O1-C2-C13-C14 61°; hydrogen bond O1-H···N21 2.00 Å,0.00
2,H23-O1-C2-C3 -72°; O1-C2-C3-N4 119°; O1-C2-C13-C14 60°; hydrogen bond O1-H···N21 2.00 Å,0.03
3,H23-O1-C2-C3 177°; O1-C2-C3-N4 -141°; O1-C2-C13-C14 160°; hydrogen bond O1-H···N21 1.96 Å,1.09
4,H23-O1-C2-C3 -179°; O1-C2-C3-N4 128°; O1-C2-C13-C14 156°; hydrogen bond O1-H···N21 1.91 Å,1.84
5,H23-O1-C2-C3 176°; O1-C2-C3-N4 125°; O1-C2-C13-C14 153°; hydrogen bond O1-H···N21 1.99 Å,2.26

O[C@@H](c1ncncc1C(F)F)C1CCCCC1:

conformer,shape,ΔE (kcal/mol)
1,H18-O1-C2-C3 -33°; O1-C2-C3-N4 33°; C7-C8-C9-F10 126°; O1-C2-C12-C13 -55°; C2 on C12 equatorial; hydrogen bond O1-H···N4 2.11 Å,0.00
2,H18-O1-C2-C3 -33°; O1-C2-C3-N4 36°; C7-C8-C9-F10 -108°; O1-C2-C12-C13 167°; C2 on C12 equatorial; hydrogen bond O1-H···N4 2.09 Å,0.98
3,H18-O1-C2-C3 -103°; O1-C2-C3-N4 -146°; C7-C8-C9-F10 -124°; O1-C2-C12-C13 60°; C2 on C12 equatorial,1.60
4,H18-O1-C2-C3 171°; O1-C2-C3-N4 132°; C7-C8-C9-F10 6°; O1-C2-C12-C13 169°; C2 on C12 equatorial,4.03
5,H18-O1-C2-C3 -53°; O1-C2-C3-N4 61°; C7-C8-C9-F10 -6°; O1-C2-C12-C13 -174°,5.70

O[C@@H](c1ncns1)[C@@H]1CC[C@@H]2CC[C@]21F:

conformer,shape,ΔE (kcal/mol)
1,H16-O1-C2-C3 -84°; O1-C2-C3-N4 174°; O1-C2-C8-C9 52°,0.00
2,H16-O1-C2-C3 165°; O1-C2-C3-N4 169°; O1-C2-C8-C9 163°,1.50
3,H16-O1-C2-C3 73°; O1-C2-C3-N4 -160°; O1-C2-C8-C9 179°,2.14
4,H16-O1-C2-C3 -40°; O1-C2-C3-N4 46°; O1-C2-C8-C9 175°,2.19
5,H16-O1-C2-C3 -72°; O1-C2-C3-N4 57°; O1-C2-C8-C9 54°,2.98

O[C@@H](c1ncns1)[C@H]1CC[C@@H]2CC[C@@]21F:

conformer,shape,ΔE (kcal/mol)
1,H16-O1-C2-C3 -175°; O1-C2-C3-N4 -180°; O1-C2-C8-C9 -50°,0.00
2,H16-O1-C2-C3 163°; O1-C2-C3-N4 176°; O1-C2-C8-C9 -58°,0.16
3,H16-O1-C2-C3 164°; O1-C2-C3-N4 174°; O1-C2-C8-C9 -55°,0.21
4,H16-O1-C2-C3 -35°; O1-C2-C3-N4 36°; O1-C2-C8-C9 60°; hydrogen bond O1-H···N4 2.24 Å,0.99

O[C@@H](c1ncon1)C1CCCCC1:

conformer,shape,ΔE (kcal/mol)
1,H14-O1-C2-C3 -29°; O1-C2-C3-N4 24°; O1-C2-C8-C9 62°; C2 on C8 equatorial; hydrogen bond O1-H···N4 2.19 Å,0.00
2,H14-O1-C2-C3 63°; O1-C2-C3-N4 69°; O1-C2-C8-C9 -179°; C2 on C8 equatorial,0.40
3,H14-O1-C2-C3 -47°; O1-C2-C3-N4 -140°; O1-C2-C8-C9 -180°; C2 on C8 equatorial,0.91
4,H14-O1-C2-C3 -178°; O1-C2-C3-N4 51°; O1-C2-C8-C9 -57°; C2 on C8 equatorial,2.84
5,H14-O1-C2-C3 -175°; O1-C2-C3-N4 -154°; O1-C2-C8-C9 -62°; C2 on C8 equatorial,3.43